Heats of reaction (computed, isolated molecules, 298.15 K, machine-learned potential, ±0.7 kcal/mol)

reaction: ΔH (kcal/mol), ΔG (kcal/mol)
- CCCOC(=O)C(O)CO -> CCCOC(=O)C(O)C=O + hydrogen ([H][H]): 22.7, 13.2
- CSCNC(=O)C(S)CBr + hydrogen peroxide (OO) -> CS(=O)CNC(=O)C(S)CBr + water (O): -52.5, -50.7
- O=C(O)CC1=CCCC1c1ccco1 + chlorine (ClCl) -> O=C(O)CC1=CCCC1c1cc(Cl)co1 + hydrogen chloride (Cl): -26.3, -25.6
- CCc1ccccc1O + nitric acid (O[N+](=O)[O-]) -> CCc1cc([N+](=O)[O-])ccc1O + water (O): -31.8, -30.4
- CC(C)C1(C(=O)O)CC1 + methylamine (CN) -> CNC(=O)C1(C(C)C)CC1 + water (O): -4.1, -3.9
- CCCC(O)CC(N)=O + water (O) -> CCCC(O)CC(=O)O + ammonia (N): 0.5, 0.7